**Calculated conformers of CC(C)(C)/C(O)=C/C(=O)CCCl (gas phase, atoms numbered as in the SMILES, hydrogens last, machine-learned potential, ±0.4 kJ/mol)**

| conformer | shape | relative energy (kJ/mol) |
| --- | --- | --- |
| 1 | C1-C2-C5-O6 -180°; C2-C5-O6-H22 -180°; C5-C7-C8-O9 0°; C7-C8-C10-C11 -180°; C8-C10-C11-Cl12 -180°; hydrogen bond O6-H···O9 1.64 Å | 0.0 |
| 2 | C1-C2-C5-O6 -62°; C2-C5-O6-H22 179°; C5-C7-C8-O9 -1°; C7-C8-C10-C11 -133°; C8-C10-C11-Cl12 68°; hydrogen bond O6-H···O9 1.62 Å | 0.9 |
| 3 | C1-C2-C5-O6 58°; C2-C5-O6-H22 -180°; C5-C7-C8-O9 1°; C7-C8-C10-C11 52°; C8-C10-C11-Cl12 60°; hydrogen bond O6-H···O9 1.63 Å | 6.7 |